Computed proton affinities (isolated molecules, 298.15 K, ±0.5 kcal/mol)

OB(O)c1ncns1

{"ion_formed": "OB(O)c1[nH+]cns1", "atom": "N", "proton_affinity_kcal_per_mol": 217.8}
{"ion_formed": "OB(O)c1nc[nH+]s1", "atom": "N", "proton_affinity_kcal_per_mol": 208.3}

COCCC(=N)OCC(=O)O

{"ion_formed": "COCCC(=[NH2+])OCC(=O)O", "atom": "N", "proton_affinity_kcal_per_mol": 229.5}

COC(CN)(OC)C(F)(F)F

{"ion_formed": "COC(C[NH3+])(OC)C(F)(F)F", "atom": "N", "proton_affinity_kcal_per_mol": 218.7}

COC(CCN)=NCC(C)=O

{"ion_formed": "COC(CCN)=[NH+]CC(C)=O", "atom": "N", "proton_affinity_kcal_per_mol": 239.8}
{"ion_formed": "COC(CC[NH3+])=NCC(C)=O", "atom": "N", "proton_affinity_kcal_per_mol": 235.4}

NCC#Cc1ccc(F)cc1

{"ion_formed": "[NH3+]CC#Cc1ccc(F)cc1", "atom": "N", "proton_affinity_kcal_per_mol": 215.6}

CCc1n[nH]nc1Br

{"ion_formed": "CCc1[nH+][nH]nc1Br", "atom": "N", "proton_affinity_kcal_per_mol": 201.0}
{"ion_formed": "CCc1n[nH][nH+]c1Br", "atom": "N", "proton_affinity_kcal_per_mol": 199.4}

ClCC1CSCS1

{"ion_formed": "ClCC1CSC[SH+]1", "atom": "S", "proton_affinity_kcal_per_mol": 195.1}
{"ion_formed": "ClCC1C[SH+]CS1", "atom": "S", "proton_affinity_kcal_per_mol": 195.1}